# Calculated tautomeric equilibria (isolated molecules, 298.15 K, ±0.3 kcal/mol)

| tautomer A | tautomer B | ΔH (A to B) (kcal/mol) | ΔG (A to B) (kcal/mol) |
| --- | --- | --- | --- |
| CC1=NN=C(N)C1 | Cc1cc(N)[nH]n1 | -11.2 | -11.8 |
| Cc1cc(=N)[nH][nH]1 | Cc1cc(N)[nH]n1 | -18.0 | -18.8 |
| Cc1cc(N)n[nH]1 | Cc1cc(N)[nH]n1 | 2.1 | 2.1 |
| CC1=NNC(=N)C1 | Cc1cc(N)[nH]n1 | -11.1 | -11.7 |